# Calculated heats of reaction (gas phase, 298.15 K, ±3 kJ/mol)

reaction: type | heat of reaction (kJ/mol)
- COC1CN(S)C(=O)C1Cl + hydrogen chloride, Cl -> COC1CC(=O)N(S)C1 + chlorine, ClCl: reverse of the chlorination of a saturated carbon | 110
- COC1(Cl)CC(=O)N(S)C1 + hydrogen chloride, Cl -> COC1CC(=O)N(S)C1 + chlorine, ClCl: reverse of the chlorination of a saturated carbon | 144
- CC1C=CC2C(O)C=CC12 -> CC1C=CC2=CC=CC21 + water, O: reverse of the addition of water to the C=C bond | 45
- CC1C=CC2=CC=CC21Cl + hydrogen chloride, Cl -> CC1C=CC2=CC=CC21 + chlorine, ClCl: reverse of the chlorination of a saturated carbon | 120
- CC1C=CC2C(Br)C=CC12 -> CC1C=CC2=CC=CC21 + hydrogen bromide, Br: reverse of the addition of hydrogen bromide to the C=C bond | 79
- CC1C=CC2=CC(Cl)CC21 -> CC1C=CC2=CC=CC21 + hydrogen chloride, Cl: reverse of the addition of hydrogen chloride to the C=C bond | 62
- CC1C=CC2CC=CC12 -> CC1C=CC2=CC=CC21 + hydrogen, [H][H]: reverse of the hydrogenation of the C=C bond | 122
- CC1C=CC2=CC(O)CC21 -> CC1C=CC2=CC=CC21 + water, O: reverse of the addition of water to the C=C bond | 38
- CC1CC(Cl)C2=CC=CC21 -> CC1C=CC2=CC=CC21 + hydrogen chloride, Cl: reverse of the addition of hydrogen chloride to the C=C bond | 54
- CC1C=CC2=CCCC21 -> CC1C=CC2=CC=CC21 + hydrogen, [H][H]: reverse of the hydrogenation of the C=C bond | 114
- CC(N)CC(N)=O + dimethyl sulfide, CSC -> CSCC(N)CC(N)=O + methane, C: reverse of the exchange of groups with methane | -19
- CSC(Cl)C(N)CC(N)=O + hydrogen chloride, Cl -> CSCC(N)CC(N)=O + chlorine, ClCl: reverse of the chlorination of a saturated carbon | 124
- CSCC(N)CC(=O)O + ammonia, N -> CSCC(N)CC(N)=O + water, O: reverse of the hydrolysis of the C(=O)-N bond | -7
- CSCC(N)(Cl)CC(N)=O + hydrogen chloride, Cl -> CSCC(N)CC(N)=O + chlorine, ClCl: reverse of the chlorination of a saturated carbon | 144
- acetamide, CC(N)=O + CSCC(C)N -> CSCC(N)CC(N)=O + methane, C: reverse of the exchange of groups with methane | -20
- CS(=O)CC(N)CC(N)=O + water, O -> CSCC(N)CC(N)=O + hydrogen peroxide, OO: reverse of the oxidation of the sulfur atom with hydrogen peroxide | 227
- ON=CC1CCN(F)C1 + water, O -> O=CC1CCN(F)C1 + hydroxylamine, NO: reverse of the oxime formation | 54
- O=C(O)C1CCN(F)C1 + water, O -> O=CC1CCN(F)C1 + hydrogen peroxide, OO: reverse of the oxidation of the C(=O)-H group with hydrogen peroxide | 371
- formaldehyde, C=O + CC1CCN(F)C1 -> O=CC1CCN(F)C1 + methane, C: reverse of the exchange of groups with methane | -44
- CN=CC1CCN(F)C1 + water, O -> O=CC1CCN(F)C1 + methylamine, CN: reverse of the imine formation with methylamine | 22
- COC(O)C1CCN(F)C1 -> O=CC1CCN(F)C1 + methanol, CO: reverse of the addition of methanol to the carbonyl group | 52
- O=CC1CC(Cl)N(F)C1 + hydrogen chloride, Cl -> O=CC1CCN(F)C1 + chlorine, ClCl: reverse of the chlorination of a saturated carbon | 121
- N#CC(O)C1CCN(F)C1 -> O=CC1CCN(F)C1 + hydrogen cyanide, C#N: reverse of the addition of hydrogen cyanide to the carbonyl group | 59
- OC(O)C1CCN(F)C1 -> O=CC1CCN(F)C1 + water, O: reverse of the hydration of the carbonyl group | 37
- CC1CCC=C1S + ethanol, CCO -> OCCC1CCC=C1S + methane, C: reverse of the exchange of groups with methane | -11
- OCCC1CCCC1S -> OCCC1CCC=C1S + hydrogen, [H][H]: reverse of the hydrogenation of the C=C bond | 106
- OCCC1CCCC1(O)S -> OCCC1CCC=C1S + water, O: reverse of the addition of water to the C=C bond | 54
- C=CC1CCC=C1S + water, O -> OCCC1CCC=C1S: reverse of the loss of water | -30
- OCCC1CCCC1(S)Br -> OCCC1CCC=C1S + hydrogen bromide, Br: reverse of the addition of hydrogen bromide to the C=C bond | 57
- OCCC1(Cl)CCC=C1S + hydrogen chloride, Cl -> OCCC1CCC=C1S + chlorine, ClCl: reverse of the chlorination of a saturated carbon | 137
- OCCC1C(S)=CCC1Cl + hydrogen chloride, Cl -> OCCC1CCC=C1S + chlorine, ClCl: reverse of the chlorination of a saturated carbon | 128
- OCCC1CCC(Br)C1(S)Br -> OCCC1CCC=C1S + bromine, BrBr: reverse of the addition of bromine to the C=C bond | 102
- ClCOc1nnon1 + hydrogen chloride, Cl -> COc1nnon1 + chlorine, ClCl: reverse of the chlorination of a saturated carbon | 112
- CC(C)N=O + propane, CCC -> CC(C)C(C)N=O + methane, C: reverse of the exchange of groups with methane | -15
- CC(N=O)C(C)(C)Cl + hydrogen chloride, Cl -> CC(C)C(C)N=O + chlorine, ClCl: reverse of the chlorination of a saturated carbon | 133
- CC(C)C(CCl)N=O + hydrogen chloride, Cl -> CC(C)C(C)N=O + chlorine, ClCl: reverse of the chlorination of a saturated carbon | 110
- isobutane, CC(C)C + CCN=O -> CC(C)C(C)N=O + methane, C: reverse of the exchange of groups with methane | -18
- ClC1CCc2ncnnc21 + hydrogen chloride, Cl -> c1nnc2c(n1)CCC2 + chlorine, ClCl: reverse of the chlorination of a saturated carbon | 118
- ClC1Cc2ncnnc2C1 + hydrogen chloride, Cl -> c1nnc2c(n1)CCC2 + chlorine, ClCl: reverse of the chlorination of a saturated carbon | 123
- O=[N+]([O-])c1nnc2c(n1)CCC2 + water, O -> c1nnc2c(n1)CCC2 + nitric acid, O[N+](=O)[O-]: reverse of the nitration of the aromatic ring with nitric acid | 93
- Clc1nnc2c(n1)CCC2 + hydrogen chloride, Cl -> c1nnc2c(n1)CCC2 + chlorine, ClCl: reverse of the chlorination of the aromatic ring | 119
- CSCOS(=O)(=O)CCl + hydrogen chloride, Cl -> CSCOS(C)(=O)=O + chlorine, ClCl: reverse of the chlorination of a saturated carbon | 92
- CSC(Cl)OS(C)(=O)=O + hydrogen chloride, Cl -> CSCOS(C)(=O)=O + chlorine, ClCl: reverse of the chlorination of a saturated carbon | 118
- CS(=O)(=O)O + CSCO -> CSCOS(C)(=O)=O + water, O: reverse of the hydrolysis of the sulfonate or sulfate | -7
- CS(=O)COS(C)(=O)=O + water, O -> CSCOS(C)(=O)=O + hydrogen peroxide, OO: reverse of the oxidation of the sulfur atom with hydrogen peroxide | 215
- CSCN + CS(=O)(=O)O -> CSCOS(C)(=O)=O + ammonia, N: reverse of the exchange of methylsulfonyloxy for amino | 5
- C1=CNCNCC1 + hydrogen chloride, Cl -> ClC1CCCNCN1: reverse of the loss of hydrogen chloride | -59
- ClC1(Cl)CCCNCN1 + hydrogen chloride, Cl -> ClC1CCCNCN1 + chlorine, ClCl: reverse of the chlorination of a saturated carbon | 113
- ClC1CCCNC(Cl)N1 + hydrogen chloride, Cl -> ClC1CCCNCN1 + chlorine, ClCl: reverse of the chlorination of a saturated carbon | 138
- OC1CCCNCN1 + hydrogen chloride, Cl -> ClC1CCCNCN1 + water, O: reverse of the exchange of chlorine for hydroxyl | -24
- CSc1ncc([N+](=O)[O-])cc1N + water, O -> CSc1ncccc1N + nitric acid, O[N+](=O)[O-]: reverse of the nitration of the aromatic ring with nitric acid | 125
- CSc1nc(Cl)ccc1N + hydrogen chloride, Cl -> CSc1ncccc1N + chlorine, ClCl: reverse of the chlorination of the aromatic ring | 128
- CS(=O)c1ncccc1N + water, O -> CSc1ncccc1N + hydrogen peroxide, OO: reverse of the oxidation of the sulfur atom with hydrogen peroxide | 212
- CSc1nccc(Cl)c1N + hydrogen chloride, Cl -> CSc1ncccc1N + chlorine, ClCl: reverse of the chlorination of the aromatic ring | 127
- Nc1cccnc1SCCl + hydrogen chloride, Cl -> CSc1ncccc1N + chlorine, ClCl: reverse of the chlorination of a saturated carbon | 111
- CSc1nc([N+](=O)[O-])ccc1N + water, O -> CSc1ncccc1N + nitric acid, O[N+](=O)[O-]: reverse of the nitration of the aromatic ring with nitric acid | 130